## Conformers, computed (gas phase, atoms numbered as in the SMILES, hydrogens last, from a machine-learned potential, ±0.4 kJ/mol)

### CC(=O)/N=C\C=C\C(=O)O

| conformer | shape | ΔE (kJ/mol) |
| --- | --- | --- |
| 1 | C1-C2-N4-C5 112°; N4-C5-C6-C7 -178°; C6-C7-C8-O9 -1°; C7-C8-O10-H17 -180° | 0.00 |
| 2 | C1-C2-N4-C5 113°; N4-C5-C6-C7 -177°; C6-C7-C8-O9 179°; C7-C8-O10-H17 180° | 0.41 |
| 3 | C1-C2-N4-C5 95°; N4-C5-C6-C7 37°; C6-C7-C8-O9 1°; C7-C8-O10-H17 -180° | 9.21 |
| 4 | C1-C2-N4-C5 96°; N4-C5-C6-C7 36°; C6-C7-C8-O9 -179°; C7-C8-O10-H17 -180° | 12.57 |

### CC(=O)/N=C/C=C\C(F)F

| conformer | shape | ΔE (kJ/mol) |
| --- | --- | --- |
| 1 | C1-C2-N4-C5 -141°; N4-C5-C6-C7 -179°; C6-C7-C8-F9 120° | 0.00 |
| 2 | C1-C2-N4-C5 180°; N4-C5-C6-C7 -180°; C6-C7-C8-F9 122° | 3.44 |
| 3 | C1-C2-N4-C5 140°; N4-C5-C6-C7 -16°; C6-C7-C8-F9 99° | 6.17 |
| 4 | C1-C2-N4-C5 130°; N4-C5-C6-C7 177°; C6-C7-C8-F9 59° | 6.32 |

### CC(=O)/N=C\C=C/C(F)F

| conformer | shape | ΔE (kJ/mol) |
| --- | --- | --- |
| 1 | C1-C2-N4-C5 113°; N4-C5-C6-C7 -176°; C6-C7-C8-F9 117° | 0.00 |
| 2 | C1-C2-N4-C5 109°; N4-C5-C6-C7 -175°; C6-C7-C8-F9 77° | 1.49 |
| 3 | C1-C2-N4-C5 114°; N4-C5-C6-C7 -175°; C6-C7-C8-F9 59° | 4.67 |

### CC(=O)/N=C\C=C\C(F)F

| conformer | shape | ΔE (kJ/mol) |
| --- | --- | --- |
| 1 | C1-C2-N4-C5 -118°; N4-C5-C6-C7 177°; C6-C7-C8-F9 118° | 0.00 |
| 2 | C1-C2-N4-C5 115°; N4-C5-C6-C7 -178°; C6-C7-C8-F9 -128° | 1.51 |
| 3 | C1-C2-N4-C5 94°; N4-C5-C6-C7 33°; C6-C7-C8-F9 5° | 10.72 |
| 4 | C1-C2-N4-C5 95°; N4-C5-C6-C7 34°; C6-C7-C8-F9 120° | 11.81 |

### CC(=O)/N=C/C=C/C(N)=O

| conformer | shape | ΔE (kJ/mol) |
| --- | --- | --- |
| 1 | C1-C2-N4-C5 -140°; N4-C5-C6-C7 -180°; C6-C7-C8-N9 179°; C7-C8-N9-H17 -177° | 0.00 |
| 2 | C1-C2-N4-C5 -138°; N4-C5-C6-C7 -180°; C6-C7-C8-N9 22°; C7-C8-N9-H17 173° | 3.61 |
| 3 | C1-C2-N4-C5 179°; N4-C5-C6-C7 -180°; C6-C7-C8-N9 -179°; C7-C8-N9-H17 -2° | 3.97 |
| 4 | C1-C2-N4-C5 -138°; N4-C5-C6-C7 -3°; C6-C7-C8-N9 -178°; C7-C8-N9-H17 179° | 7.00 |

### CC(=O)/N=C/C=C\C(N)=O

| conformer | shape | ΔE (kJ/mol) |
| --- | --- | --- |
| 1 | C1-C2-N4-C5 126°; N4-C5-C6-C7 176°; C6-C7-C8-N9 169°; C7-C8-N9-H17 -8° | 0.00 |
| 2 | C1-C2-N4-C5 136°; N4-C5-C6-C7 -175°; C6-C7-C8-N9 48°; C7-C8-N9-H17 173° | 5.20 |
| 3 | C1-C2-N4-C5 145°; N4-C5-C6-C7 9°; C6-C7-C8-N9 -9°; C7-C8-N9-H17 179°; hydrogen bond N9-H···N4 1.86 Å | 8.52 |
| 4 | C1-C2-N4-C5 147°; N4-C5-C6-C7 -1°; C6-C7-C8-N9 4°; C7-C8-N9-H17 -4°; hydrogen bond N9-H···N4 1.86 Å | 8.66 |